Calculated enthalpies of homolysis of O=C1NCC1c1ccccc1 (gas phase, 298.15 K, machine-learned potential, ±0.5 kcal/mol)

bond  radicals formed            enthalpy of homolysis (kcal/mol)
C-C   O=C1[CH]CN1 + [c]1ccccc1   103.4
N-H   O=C1[N]CC1c1ccccc1 + [H]   108.3
C-H   O=C1N[CH]C1c1ccccc1 + [H]  98.1
C-H   O=C1NC[C]1c1ccccc1 + [H]   86.3
C-H   O=C1NCC1c1[c]cccc1 + [H]   112.2
C-H   O=C1NCC1c1c[c]ccc1 + [H]   112.5
C-H   O=C1NCC1c1cc[c]cc1 + [H]   112.9